Distorted molecules, calculated forces (kJ/mol/nm, ±9) and positions (nm). Atoms in the order of the SMILES, hydrogens last

O=N[C@H](Cc1cccs1)C(=O)O

Energy above the relaxed shape: 32.6 kJ/mol

19
forces, positions
O 116 -367 287 -0.2774 0.2397 0.0206
N 241 504 -972 -0.2006 0.2330 -0.0708
C -305 -183 118 -0.1003 0.1184 -0.0655
C 2579 -825 -102 -0.1202 0.0344 0.0592
C -613 501 257 -0.0256 -0.0881 0.0514
C -769 2366 291 0.1009 -0.1054 0.1050
C 1184 -1983 72 0.1591 -0.2260 0.0714
C 2060 -895 483 0.0731 -0.3048 -0.0047
S -965 709 -98 -0.0709 -0.2290 -0.0365
C -1455 -528 532 0.0382 0.1855 -0.0720
O 687 318 1016 0.0961 0.2207 0.0257
O -302 -333 -1532 0.0804 0.2035 -0.1942
H 61 569 540 -0.1172 0.0587 -0.1582
H -64 55 -244 -0.0944 0.0902 0.1496
H -1204 -364 35 -0.2205 0.0037 0.0667
H -160 -731 -271 0.1469 -0.0220 0.1608
H -1415 376 -665 0.2606 -0.2593 0.1090
H -209 476 68 0.0944 -0.4062 -0.0391
H 529 334 186 0.1661 0.2452 -0.1933

O=C(O)[C@@H]1C=C[C@H](C(F)F)C=C1

Energy above the relaxed shape: 270.2 kJ/mol

20
forces, positions
O 1212 -489 1880 0.2201 -0.1804 0.0477
C -3556 -1499 -296 0.2083 -0.1161 -0.0517
O 5185 -901 1824 0.3006 -0.0868 -0.1354
C -4269 4404 5302 0.0777 -0.0863 -0.1081
C 103 133 -474 0.0605 0.0690 -0.1070
C 3168 1398 -2734 -0.0366 0.1412 -0.0429
C 984 1054 3615 -0.1466 0.0762 0.0233
C 1102 1039 -5098 -0.1251 0.1222 0.1794
F -4790 -2231 3671 -0.2201 0.0768 0.2446
F 968 436 480 -0.1408 0.2572 0.1790
C -117 -1944 -1431 -0.1376 -0.0690 0.0307
C 2810 459 1344 -0.0516 -0.1449 -0.0395
H -1356 1468 -2684 0.3770 -0.1284 -0.0699
H 189 -1918 -6272 0.0644 -0.1218 -0.1958
H -408 114 683 0.1384 0.1178 -0.1681
H -894 -2555 135 -0.0193 0.2585 -0.0459
H -571 63 -60 -0.2422 0.1164 -0.0042
H 1337 673 20 -0.0366 0.0798 0.2216
H -369 244 111 -0.2094 -0.1247 0.0887
H -726 56 -19 -0.0369 -0.2513 -0.0213

CC(=O)CO[SiH2]c1ccc(C#N)cc1

Energy above the relaxed shape: 59.5 kJ/mol

25
forces, positions
C 390 -362 1271 0.2567 0.0068 -0.3601
C -2225 2755 1285 0.1774 -0.0203 -0.2362
O 1689 -2219 -1263 0.1079 0.0703 -0.1823
C 1714 290 -159 0.1750 -0.1589 -0.1774
O -1413 126 955 0.1060 -0.1715 -0.0611
Si 297 -542 921 -0.0582 -0.1465 -0.0476
C -727 -1742 496 -0.0990 -0.0254 0.0886
C 2871 2692 -2746 -0.0477 0.0990 0.0987
C -1033 332 2046 -0.0791 0.1905 0.1951
C -868 -654 252 -0.1672 0.1508 0.2963
C 1708 -3125 -4071 -0.2093 0.2393 0.4037
N -1272 2998 3513 -0.2366 0.3112 0.4850
C 1345 835 -1040 -0.2240 0.0213 0.2929
C -124 149 -319 -0.1868 -0.0653 0.1912
H -540 -630 -1031 0.2206 -0.0535 -0.4387
H -54 542 -91 0.2543 0.1103 -0.3858
H 444 78 -48 0.3577 -0.0271 -0.3418
H -186 78 -211 0.2797 -0.1869 -0.1560
H -358 -641 -802 0.1417 -0.2263 -0.2530
H -120 152 -560 -0.1152 -0.1089 -0.1748
H 298 448 -191 -0.1223 -0.2761 -0.0032
H -1178 -764 1198 0.0257 0.1365 0.0184
H 457 7 -603 -0.0437 0.2916 0.2066
H -912 -466 1027 -0.2923 -0.0066 0.3665
H -203 -337 171 -0.2289 -0.1637 0.1859